## Computed geometry and vibrations (gas phase, Å, at the energy minimum)

### CC(=O)Nc1ccc(N(C)C)[nH]1, C8H13N3O

Frequencies (harmonic, cm-1): 40, 60, 62, 94, 116, 152, 224, 238, 275, 300, 320, 377, 394, 407, 488, 508, 570, 578, 619, 631, 642, 707, 748, 786, 794, 938, 970, 1009, 1017, 1041, 1058, 1059, 1078, 1124, 1183, 1185, 1227, 1259, 1276, 1297, 1340, 1407, 1442, 1447, 1469, 1478, 1488, 1492, 1503, 1505, 1508, 1518, 1530, 1610, 1663, 1725, 2963, 2973, 3057, 3088, 3092, 3135, 3136, 3138, 3156, 3248, 3269, 3609, 3662
Zero-point energy: 5.734 eV
Entropy at 298.15 K (vibrations below 60 cm^-1 counted as 60): 466.7 J/(mol K)
Rotational constants (GHz): 2.163, 0.504, 0.421

25
CC(=O)Nc1ccc(N(C)C)[nH]1 C8H13N3O
C -2.3618 -3.7652 0.4715
C -1.7803 -2.3785 0.3745
O -2.2637 -1.4322 0.9822
N -0.6762 -2.2662 -0.4093
C 0.0586 -1.0960 -0.6278
C 1.1510 -0.8914 -1.4264
C 1.5221 0.4806 -1.2608
C 0.6289 1.0444 -0.3802
N 0.4799 2.3518 0.0972
C 0.5453 2.4510 1.5507
C 1.3972 3.2787 -0.5349
N -0.2591 0.0717 0.0066
H -2.1103 -4.1792 1.4465
H -3.4435 -3.6904 0.4080
H -1.9958 -4.4366 -0.3021
H -0.3450 -3.0864 -0.8828
H 1.6387 -1.6279 -2.0412
H 2.3463 0.9801 -1.7367
H -0.1673 1.7701 2.0087
H 0.2858 3.4654 1.8476
H 1.5472 2.2136 1.9320
H 2.4475 3.0510 -0.3049
H 1.1776 4.2840 -0.1821
H 1.2617 3.2475 -1.6136
H -1.0847 0.1600 0.5774

### CC(=O)Nc1ccc(O)[nH]1, C6H8N2O2

Frequencies (harmonic, cm-1): 56, 58, 95, 155, 177, 247, 316, 332, 368, 455, 480, 569, 574, 609, 637, 679, 685, 738, 776, 782, 969, 1006, 1015, 1034, 1058, 1058, 1170, 1223, 1257, 1298, 1309, 1408, 1468, 1482, 1504, 1513, 1546, 1623, 1666, 1728, 3058, 3137, 3156, 3250, 3264, 3609, 3664, 3870
Zero-point energy: 3.852 eV
Entropy at 298.15 K (vibrations below 60 cm^-1 counted as 60): 412.9 J/(mol K)
Rotational constants (GHz): 3.355, 0.794, 0.645

18
CC(=O)Nc1ccc(O)[nH]1 C6H8N2O2
C 0.8433 -2.9644 -1.2758
C 0.8714 -1.5316 -0.8110
O 1.8524 -0.8195 -0.9763
N -0.2693 -1.0892 -0.2194
C -0.4918 0.2049 0.2633
C -1.6018 0.7352 0.8610
C -1.2920 2.1017 1.1670
C -0.0115 2.3140 0.7353
O 0.8128 3.3913 0.7535
N 0.4787 1.1694 0.1860
H 1.7812 -3.4348 -0.9955
H 0.7748 -2.9743 -2.3622
H 0.0125 -3.5327 -0.8633
H -1.0326 -1.7321 -0.1174
H -2.5262 0.2217 1.0598
H -1.9351 2.8220 1.6405
H 0.3460 4.1162 1.1718
H 1.3871 1.0021 -0.2173

### CC(=O)Nc1ccc(S(C)(=O)=O)[nH]1, C7H10N2O3S

Frequencies (harmonic, cm-1): 34, 40, 64, 85, 96, 113, 191, 222, 263, 291, 326, 345, 366, 388, 460, 481, 504, 561, 590, 612, 620, 666, 706, 775, 781, 790, 873, 957, 968, 978, 988, 1011, 1038, 1060, 1060, 1145, 1194, 1245, 1268, 1324, 1353, 1383, 1406, 1418, 1434, 1460, 1462, 1478, 1499, 1532, 1551, 1645, 1745, 3059, 3060, 3141, 3158, 3164, 3176, 3252, 3271, 3583, 3661
Zero-point energy: 4.797 eV
Entropy at 298.15 K (vibrations below 60 cm^-1 counted as 60): 484.1 J/(mol K)
Rotational constants (GHz): 1.610, 0.385, 0.335

23
CC(=O)Nc1ccc(S(C)(=O)=O)[nH]1 C7H10N2O3S
C -3.4163 -0.3530 -2.3905
C -2.3359 -0.3337 -1.3429
O -2.5843 -0.2780 -0.1508
N -1.0560 -0.3641 -1.8219
C 0.0968 -0.3279 -1.0413
C 1.4160 -0.3518 -1.4540
C 2.2049 -0.3260 -0.2810
C 1.3387 -0.2897 0.7878
S 1.6549 -0.2014 2.4861
C 1.7299 1.5298 2.8332
O 0.4959 -0.7182 3.1547
O 2.9573 -0.7444 2.7208
N 0.0500 -0.2800 0.3104
H -3.8771 0.6325 -2.4283
H -4.1766 -1.0665 -2.0863
H -3.0482 -0.6111 -3.3808
H -0.9166 -0.4191 -2.8142
H 1.7609 -0.3939 -2.4724
H 3.2779 -0.3448 -0.2105
H 1.8995 1.6172 3.9044
H 0.7823 1.9854 2.5599
H 2.5541 1.9650 2.2762
H -0.8081 -0.3263 0.8415

### CC(=O)Nc1ccc([N+](=O)[O-])[nH]1, C6H7N3O3

Frequencies (harmonic, cm-1): 30, 67, 73, 113, 115, 170, 236, 329, 332, 382, 454, 482, 558, 586, 587, 612, 667, 692, 763, 777, 788, 821, 878, 965, 996, 1012, 1034, 1060, 1061, 1160, 1241, 1265, 1318, 1403, 1407, 1430, 1454, 1479, 1500, 1546, 1559, 1580, 1646, 1748, 3060, 3141, 3159, 3256, 3286, 3592, 3660
Zero-point energy: 3.814 eV
Entropy at 298.15 K (vibrations below 60 cm^-1 counted as 60): 439.2 J/(mol K)
Rotational constants (GHz): 2.261, 0.529, 0.430

19
CC(=O)Nc1ccc([N+](=O)[O-])[nH]1 C6H7N3O3
C 3.1295 -1.5550 0.2519
C 1.6879 -1.2143 -0.0107
O 0.9229 -1.9874 -0.5592
N 1.2967 0.0333 0.3959
C 0.0211 0.5625 0.2417
C -0.4446 1.8110 0.6213
C -1.8054 1.8670 0.2525
C -2.0960 0.6571 -0.3290
N -3.3094 0.1739 -0.8759
O -3.2992 -0.9655 -1.3397
O -4.2810 0.9191 -0.8506
N -0.9835 -0.1352 -0.3352
H 3.1731 -2.5579 0.6664
H 3.6182 -0.8579 0.9286
H 3.6612 -1.5613 -0.6978
H 1.9692 0.6246 0.8489
H 0.1320 2.5824 1.1005
H -2.4973 2.6780 0.3854
H -0.8954 -1.0744 -0.6952